Computed positions (bohr) and forces (hartree/bohr, ±0.00018), a distorted molecule. Atoms in the order of the SMILES, hydrogens last

C/C(=C\S)C(F)(F)F

Energy above the relaxed shape: 0.0194 hartree

{"atoms": ["C", "C", "C", "S", "C", "F", "F", "F", "H", "H", "H", "H", "H"],
 "positions": [[-1.627, -1.899, -1.368], [-0.048, -0.111, 0.148], [1.201, 1.883, -0.763], [1.167, 2.721, -3.962], [0.096, -0.665, 2.916], [1.05, -2.978, 3.341], [-2.207, -0.638, 3.98], [1.525, 0.971, 4.196], [-1.648, -1.367, -3.352], [-3.957, -1.916, -0.545], [-0.898, -3.819, -1.221], [2.298, 3.075, 0.474], [2.66, 4.738, -3.705]],
 "forces": [[-0.0607, 0.001, 0.0226], [-0.0045, -0.0018, 0.0006], [-0.0002, 0.0005, -0.0011], [0.0, 0.0, 0.0001], [-0.001, -0.001, 0.0008], [0.0, 0.0001, -0.0002], [0.0008, 0.0004, 0.0001], [0.0002, 0.0003, 0.0001], [-0.0034, 0.0003, 0.0011], [0.0724, 0.0004, -0.0258], [-0.0038, -0.0001, 0.0017], [0.0002, -0.0002, 0.0002], [0.0, 0.0, 0.0]]}

Bond to hydrogen, length, relaxed length, force on H away from its neighbour:
C1–H9 2.054 2.054 -0.0009
C1–H10 2.471 2.061 -0.0769
C1–H11 2.059 2.059 -0.0011
C3–H12 2.038 2.038 0.0001
S4–H13 2.523 2.523 0.0000